Relaxed molecules, computed positions (Å). Atoms in the order of the SMILES, hydrogens last

O=C(O)C#CCc1ccc(F)cc1

Positions:
O1 3.56 2.10 1.63
C2 2.92 1.35 2.32
O3 3.01 1.31 3.66
C4 1.97 0.39 1.82
C5 1.19 -0.39 1.34
C6 0.24 -1.33 0.75
C7 -0.61 -0.73 -0.35
C8 -1.85 -1.30 -0.64
C9 -2.64 -0.81 -1.67
C10 -2.17 0.26 -2.41
F11 -2.93 0.75 -3.40
C12 -0.95 0.85 -2.15
C13 -0.17 0.35 -1.11
H14 3.66 1.98 3.91
H15 0.80 -2.18 0.36
H16 -0.41 -1.72 1.54
H17 -2.20 -2.14 -0.05
H18 -3.60 -1.24 -1.90
H19 -0.62 1.69 -2.74
H20 0.78 0.81 -0.89

Bonds of each atom but hydrogen, with their lengths:
O1: C2 1.20
C2: O1 1.20, O3 1.34, C4 1.44
O3: C2 1.34, H14 0.97
C4: C2 1.44, C5 1.20
C5: C4 1.20, C6 1.46
C6: C5 1.46, C7 1.51, H15 1.09, H16 1.09
C7: C6 1.51, C8 1.40, C13 1.39
C8: C7 1.40, C9 1.39, H17 1.08
C9: C8 1.39, C10 1.38, H18 1.08
C10: C9 1.38, F11 1.34, C12 1.38
F11: C10 1.34
C12: C10 1.38, C13 1.39, H19 1.08
C13: C7 1.39, C12 1.39, H20 1.08

Double bond: O1=C2
Triple bond: C4#C5
Aromatic bonds: C7:C8, C7:C13, C8:C9, C9:C10, C10:C12, C12:C13

O=C(/C=C\[C@H](O)CF)CCl

Positions:
O1 0.36 0.40 1.64
C2 0.47 -0.76 1.29
C3 0.20 -1.23 -0.08
C4 -0.44 -0.50 -1.01
C5 -0.92 0.91 -0.89
O6 -1.93 1.07 -1.87
C7 0.21 1.88 -1.15
F8 -0.33 3.17 -1.16
C9 0.88 -1.81 2.31
Cl10 2.33 -2.69 1.76
H11 0.49 -2.24 -0.32
H12 -0.64 -0.95 -1.97
H13 -1.32 1.10 0.11
H14 -2.16 2.00 -1.89
H15 0.65 1.71 -2.12
H16 0.95 1.83 -0.36
H17 0.09 -2.54 2.44
H18 1.11 -1.33 3.25

Bonds of each atom but hydrogen, with their lengths:
O1: C2 1.22
C2: O1 1.22, C3 1.47, C9 1.52
C3: C2 1.47, C4 1.34, H11 1.08
C4: C3 1.34, C5 1.49, H12 1.08
C5: C4 1.49, O6 1.42, C7 1.51, H13 1.09
O6: C5 1.42, H14 0.96
C7: C5 1.51, F8 1.40, H15 1.08, H16 1.08
F8: C7 1.40
C9: C2 1.52, Cl10 1.78, H17 1.08, H18 1.08
Cl10: C9 1.78

Double bonds: O1=C2, C3=C4